## Tautomers, computed (isolated molecules, 298.15 K, ±3 kJ/mol)

{"tautomer_a": "O=C(Nc1ccccn1)c1cnccn1", "tautomer_b": "OC(=Nc1ccccn1)c1cnccn1", "delta_h_a_to_b_kj_per_mol": 44.4, "delta_g_a_to_b_kj_per_mol": 45.7, "b_at_equilibrium": "<1"}
{"tautomer_a": "O=C(Nc1ccccn1)c1cnccn1", "tautomer_b": "O=C(N=c1cccc[nH]1)c1cnccn1", "delta_h_a_to_b_kj_per_mol": 51.0, "delta_g_a_to_b_kj_per_mol": 52.7, "b_at_equilibrium": "<1"}